A relaxed molecule, calculated positions (Å). Atoms in no particular order

23
C9H11BO2
C -0.908 0.065 -0.391
C -1.138 0.223 -1.808
H 1.096 -0.175 4.146
H 4.839 -2.141 4.284
O -1.443 0.598 -4.704
H -1.749 -0.247 0.221
C -2.320 0.010 -2.421
C 1.731 0.342 2.175
H 1.125 0.594 -0.429
H -0.289 0.534 -2.410
C 0.538 0.121 1.606
H -3.155 -0.301 -1.796
H 2.570 0.652 1.562
C 1.994 0.187 3.645
H -4.389 -0.323 -4.012
O -3.691 -0.035 -4.599
C 3.106 -0.728 3.911
H -0.295 -0.200 2.222
C 0.289 0.282 0.190
C 4.029 -1.478 4.105
H -1.676 0.671 -5.632
H 2.236 1.159 4.084
B -2.504 0.193 -3.951

Bonds of each atom but hydrogen, with their lengths:
C1: C2 1.444, H6 1.086, C19 1.348
C2: C1 1.444, C7 1.348, H10 1.086
O5: H21 0.960, B23 1.363
C7: C2 1.348, H12 1.088, B23 1.552
C8: C11 1.340, H13 1.084, C14 1.501
C11: C8 1.340, H18 1.085, C19 1.447
C14: H3 1.090, C8 1.501, C17 1.464, H22 1.094
O16: H15 0.956, B23 1.371
C17: C14 1.464, C20 1.205
C19: C1 1.348, H9 1.086, C11 1.447
C20: H4 1.062, C17 1.205
B23: O5 1.363, C7 1.552, O16 1.371

Double bonds: C1=C19, C2=C7, C8=C11
Triple bond: C17#C20

SMILES: C#CC/C=C/C=C/C=C/B(O)O

Atoms in the order of the SMILES: C20, C17, C14, C8, C11, C19, C1, C2, C7, B23, O16, O5